Enthalpies of isomers of C16H19BrN4O3 (calculated, isolated molecules, 298.15 K, machine-learned potential, ±1 kcal/mol):

isomer,relative enthalpy (kcal/mol)
COC(=O)[C@@H](Oc1ncccc1C(C)(C)CN)c1cnncc1Br,39.9
CCc1ccnn1C(=O)N(C(N)=O)c1cccc([C@@](C)(Br)OC)c1,0.0